A relaxed molecule: calculated positions (Å); atoms in the order of the SMILES, hydrogens last

Positions:
N1 -0.183 4.785 -2.399
C2 -0.283 3.635 -2.344
C3 -0.390 2.172 -2.303
O4 0.371 1.629 -1.230
C5 -0.241 1.691 -0.019
O6 -1.323 2.183 0.143
C7 0.595 1.018 1.037
C8 0.372 -0.474 0.982
C9 1.244 -1.300 0.276
C10 1.015 -2.668 0.189
C11 -0.102 -3.207 0.813
Cl12 -0.398 -4.908 0.704
C13 -0.985 -2.404 1.521
C14 -0.743 -1.038 1.601
H15 0.033 1.755 -3.211
H16 -1.437 1.892 -2.209
H17 0.285 1.419 1.999
H18 1.644 1.252 0.868
H19 2.109 -0.873 -0.212
H20 1.691 -3.311 -0.356
H21 -1.847 -2.843 2.001
H22 -1.429 -0.406 2.146

SMILES: N#CCOC(=O)Cc1ccc(Cl)cc1